**Calculated deprotonation enthalpies (isolated molecules, 298.15 K, ±2 kJ/mol)**

**CCOC1(NCc2cccc(C=NO)c2B(O)O)CC(CC)C1**

{"ion_formed": "CCOC1(NCc2cccc(C=NO)c2B([O-])O)CC(CC)C1", "atom": "O", "deprotonation_enthalpy_kj_per_mol": 1446.1}
{"ion_formed": "CCOC1(NCc2cccc(C=N[O-])c2B(O)O)CC(CC)C1", "atom": "O", "deprotonation_enthalpy_kj_per_mol": 1458.8}

**CCOC1(NN)CCSC1**

{"ion_formed": "CCOC1([N-]N)CCSC1", "atom": "N", "deprotonation_enthalpy_kj_per_mol": 1564.0}
{"ion_formed": "CCOC1(N[NH-])CCSC1", "atom": "N", "deprotonation_enthalpy_kj_per_mol": 1604.8}

**CCOC1(S)CCC1**

{"ion_formed": "CCOC1([S-])CCC1", "atom": "S", "deprotonation_enthalpy_kj_per_mol": 1455.7}